Computed bond strengths (isolated molecules, 298.15 K, some bonds left out, ±0.5 kcal/mol):

CCOC(=O)c1cccc(F)c1

{"bond": "C-F", "radicals_formed": "CCOC(=O)c1c[c]ccc1 + [F]", "bond_dissociation_enthalpy_kcal_per_mol": 126.4}
{"bond": "C-H", "radicals_formed": "CCOC(=O)c1[c]c(F)ccc1 + [H]", "bond_dissociation_enthalpy_kcal_per_mol": 116.3}
{"bond": "C-H", "radicals_formed": "CCOC(=O)c1cc[c]c(F)c1 + [H]", "bond_dissociation_enthalpy_kcal_per_mol": 115.3}
{"bond": "C-H", "radicals_formed": "CCOC(=O)c1[c]ccc(F)c1 + [H]", "bond_dissociation_enthalpy_kcal_per_mol": 114.7}
{"bond": "C-H", "radicals_formed": "CCOC(=O)c1c[c]cc(F)c1 + [H]", "bond_dissociation_enthalpy_kcal_per_mol": 113.3}
{"bond": "C-C", "radicals_formed": "CCO[C]=O + Fc1c[c]ccc1", "bond_dissociation_enthalpy_kcal_per_mol": 107.2}
{"bond": "C-H", "radicals_formed": "[CH2]COC(=O)c1cccc(F)c1 + [H]", "bond_dissociation_enthalpy_kcal_per_mol": 103.0}
{"bond": "C-O", "radicals_formed": "CC[O] + O=[C]c1cccc(F)c1", "bond_dissociation_enthalpy_kcal_per_mol": 101.1}
{"bond": "C-H", "radicals_formed": "C[CH]OC(=O)c1cccc(F)c1 + [H]", "bond_dissociation_enthalpy_kcal_per_mol": 97.7}
{"bond": "C-C", "radicals_formed": "[CH3] + [CH2]OC(=O)c1cccc(F)c1", "bond_dissociation_enthalpy_kcal_per_mol": 90.3}
{"bond": "C-O", "radicals_formed": "[CH2]C + [O]C(=O)c1cccc(F)c1", "bond_dissociation_enthalpy_kcal_per_mol": 90.3}

C=Cc1cc(N)no1

{"bond": "C-C", "radicals_formed": "[CH]=C + Nc1c[c]on1", "bond_dissociation_enthalpy_kcal_per_mol": 123.8}
{"bond": "C-H", "radicals_formed": "C=Cc1[c]c(N)no1 + [H]", "bond_dissociation_enthalpy_kcal_per_mol": 121.1}
{"bond": "C-H", "radicals_formed": "[CH]=Cc1cc(N)no1 + [H]", "bond_dissociation_enthalpy_kcal_per_mol": 112.7}
{"bond": "C-N", "radicals_formed": "C=Cc1c[c]no1 + [NH2]", "bond_dissociation_enthalpy_kcal_per_mol": 110.0}
{"bond": "C-H", "radicals_formed": "C=[C]c1cc(N)no1 + [H]", "bond_dissociation_enthalpy_kcal_per_mol": 106.0}
{"bond": "N-H", "radicals_formed": "C=Cc1cc([NH])no1 + [H]", "bond_dissociation_enthalpy_kcal_per_mol": 94.1}

CN(C)c1cocc1[N+](=O)[O-]

{"bond": "C-H", "radicals_formed": "CN(C)c1co[c]c1[N+](=O)[O-] + [H]", "bond_dissociation_enthalpy_kcal_per_mol": 121.4}
{"bond": "C-H", "radicals_formed": "CN(C)c1[c]occ1[N+](=O)[O-] + [H]", "bond_dissociation_enthalpy_kcal_per_mol": 118.0}
{"bond": "C-N", "radicals_formed": "C[N]C + O=[N+]([O-])c1[c]coc1", "bond_dissociation_enthalpy_kcal_per_mol": 101.0}
{"bond": "C-H", "radicals_formed": "[CH2]N(C)c1cocc1[N+](=O)[O-] + [H]", "bond_dissociation_enthalpy_kcal_per_mol": 92.9}
{"bond": "C-N", "radicals_formed": "CN(C)c1[c]coc1 + O=[N+][O-]", "bond_dissociation_enthalpy_kcal_per_mol": 75.0}
{"bond": "C-N", "radicals_formed": "[CH3] + C[N]c1cocc1[N+](=O)[O-]", "bond_dissociation_enthalpy_kcal_per_mol": 72.0}

COc1ccc(C(CS)CC=O)cc1

{"bond": "C-H", "radicals_formed": "COc1[c]cc(C(CS)CC=O)cc1 + [H]", "bond_dissociation_enthalpy_kcal_per_mol": 112.4}
{"bond": "C-H", "radicals_formed": "COc1c[c]c(C(CS)CC=O)cc1 + [H]", "bond_dissociation_enthalpy_kcal_per_mol": 112.0}
{"bond": "C-O", "radicals_formed": "C[O] + O=CCC(CS)c1cc[c]cc1", "bond_dissociation_enthalpy_kcal_per_mol": 101.8}
{"bond": "C-C", "radicals_formed": "COc1cc[c]cc1 + O=CC[CH]CS", "bond_dissociation_enthalpy_kcal_per_mol": 101.3}
{"bond": "C-H", "radicals_formed": "[CH2]Oc1ccc(C(CS)CC=O)cc1 + [H]", "bond_dissociation_enthalpy_kcal_per_mol": 97.7}
{"bond": "C-H", "radicals_formed": "COc1ccc(C([CH]S)CC=O)cc1 + [H]", "bond_dissociation_enthalpy_kcal_per_mol": 93.3}
{"bond": "C-H", "radicals_formed": "COc1ccc(C([CH]C=O)CS)cc1 + [H]", "bond_dissociation_enthalpy_kcal_per_mol": 91.3}
{"bond": "C-H", "radicals_formed": "COc1ccc(C(CS)C[C]=O)cc1 + [H]", "bond_dissociation_enthalpy_kcal_per_mol": 89.2}
{"bond": "S-H", "radicals_formed": "COc1ccc(C(C[S])CC=O)cc1 + [H]", "bond_dissociation_enthalpy_kcal_per_mol": 86.8}
{"bond": "C-H", "radicals_formed": "COc1ccc([C](CS)CC=O)cc1 + [H]", "bond_dissociation_enthalpy_kcal_per_mol": 86.1}
{"bond": "C-C", "radicals_formed": "[CH2]C(CS)c1ccc(OC)cc1 + [CH]=O", "bond_dissociation_enthalpy_kcal_per_mol": 83.3}
{"bond": "C-S", "radicals_formed": "[CH2]C(CC=O)c1ccc(OC)cc1 + [SH]", "bond_dissociation_enthalpy_kcal_per_mol": 75.4}
{"bond": "C-C", "radicals_formed": "COc1ccc([CH]CC=O)cc1 + [CH2]S", "bond_dissociation_enthalpy_kcal_per_mol": 71.3}
{"bond": "C-C", "radicals_formed": "COc1ccc([CH]CS)cc1 + [CH2]C=O", "bond_dissociation_enthalpy_kcal_per_mol": 69.5}
{"bond": "C-O", "radicals_formed": "[CH3] + [O]c1ccc(C(CS)CC=O)cc1", "bond_dissociation_enthalpy_kcal_per_mol": 64.7}

NCC(CS)c1cccs1

{"bond": "C-H", "radicals_formed": "NCC(CS)c1cc[c]s1 + [H]", "bond_dissociation_enthalpy_kcal_per_mol": 117.6}
{"bond": "C-H", "radicals_formed": "NCC(CS)c1[c]ccs1 + [H]", "bond_dissociation_enthalpy_kcal_per_mol": 115.9}
{"bond": "C-H", "radicals_formed": "NCC(CS)c1c[c]cs1 + [H]", "bond_dissociation_enthalpy_kcal_per_mol": 115.5}
{"bond": "C-C", "radicals_formed": "NC[CH]CS + [c]1cccs1", "bond_dissociation_enthalpy_kcal_per_mol": 107.0}
{"bond": "N-H", "radicals_formed": "[NH]CC(CS)c1cccs1 + [H]", "bond_dissociation_enthalpy_kcal_per_mol": 100.4}
{"bond": "C-H", "radicals_formed": "NCC([CH]S)c1cccs1 + [H]", "bond_dissociation_enthalpy_kcal_per_mol": 93.6}
{"bond": "C-H", "radicals_formed": "N[CH]C(CS)c1cccs1 + [H]", "bond_dissociation_enthalpy_kcal_per_mol": 91.5}
{"bond": "S-H", "radicals_formed": "NCC(C[S])c1cccs1 + [H]", "bond_dissociation_enthalpy_kcal_per_mol": 87.6}
{"bond": "C-N", "radicals_formed": "[NH2] + [CH2]C(CS)c1cccs1", "bond_dissociation_enthalpy_kcal_per_mol": 86.7}
{"bond": "C-H", "radicals_formed": "NC[C](CS)c1cccs1 + [H]", "bond_dissociation_enthalpy_kcal_per_mol": 83.9}
{"bond": "C-S", "radicals_formed": "[CH2]C(CN)c1cccs1 + [SH]", "bond_dissociation_enthalpy_kcal_per_mol": 75.6}
{"bond": "C-C", "radicals_formed": "NC[CH]c1cccs1 + [CH2]S", "bond_dissociation_enthalpy_kcal_per_mol": 69.9}
{"bond": "C-C", "radicals_formed": "[CH2]N + SC[CH]c1cccs1", "bond_dissociation_enthalpy_kcal_per_mol": 67.8}

NCc1cc(CO)ccn1

{"bond": "C-H", "radicals_formed": "NCc1cc(CO)[c]cn1 + [H]", "bond_dissociation_enthalpy_kcal_per_mol": 113.5}
{"bond": "C-H", "radicals_formed": "NCc1[c]c(CO)ccn1 + [H]", "bond_dissociation_enthalpy_kcal_per_mol": 112.8}
{"bond": "C-H", "radicals_formed": "NCc1cc(CO)c[c]n1 + [H]", "bond_dissociation_enthalpy_kcal_per_mol": 107.1}
{"bond": "O-H", "radicals_formed": "NCc1cc(C[O])ccn1 + [H]", "bond_dissociation_enthalpy_kcal_per_mol": 105.2}
{"bond": "N-H", "radicals_formed": "[NH]Cc1cc(CO)ccn1 + [H]", "bond_dissociation_enthalpy_kcal_per_mol": 100.0}
{"bond": "C-C", "radicals_formed": "NCc1c[c]ccn1 + [CH2]O", "bond_dissociation_enthalpy_kcal_per_mol": 98.5}
{"bond": "C-C", "radicals_formed": "[CH2]N + OCc1c[c]ncc1", "bond_dissociation_enthalpy_kcal_per_mol": 92.4}
{"bond": "C-O", "radicals_formed": "[CH2]c1ccnc(CN)c1 + [OH]", "bond_dissociation_enthalpy_kcal_per_mol": 81.8}
{"bond": "C-H", "radicals_formed": "N[CH]c1cc(CO)ccn1 + [H]", "bond_dissociation_enthalpy_kcal_per_mol": 76.6}
{"bond": "C-N", "radicals_formed": "[NH2] + [CH2]c1cc(CO)ccn1", "bond_dissociation_enthalpy_kcal_per_mol": 75.0}

CN(C)C1CC(C(C)(C)C)C(=O)O1

{"bond": "C-H", "radicals_formed": "[CH2]C(C)(C)C1CC(N(C)C)OC1=O + [H]", "bond_dissociation_enthalpy_kcal_per_mol": 101.8}
{"bond": "C-H", "radicals_formed": "CN(C)C1[CH]C(C(C)(C)C)C(=O)O1 + [H]", "bond_dissociation_enthalpy_kcal_per_mol": 97.6}
{"bond": "C-H", "radicals_formed": "[CH2]N(C)C1CC(C(C)(C)C)C(=O)O1 + [H]", "bond_dissociation_enthalpy_kcal_per_mol": 94.6}
{"bond": "C-H", "radicals_formed": "CN(C)[C]1CC(C(C)(C)C)C(=O)O1 + [H]", "bond_dissociation_enthalpy_kcal_per_mol": 94.0}
{"bond": "C-H", "radicals_formed": "CN(C)C1C[C](C(C)(C)C)C(=O)O1 + [H]", "bond_dissociation_enthalpy_kcal_per_mol": 90.6}
{"bond": "C-C", "radicals_formed": "C[C](C)C1CC(N(C)C)OC1=O + [CH3]", "bond_dissociation_enthalpy_kcal_per_mol": 86.7}
{"bond": "C-N", "radicals_formed": "C[N]C + CC(C)(C)C1C[CH]OC1=O", "bond_dissociation_enthalpy_kcal_per_mol": 83.2}
{"bond": "C-N", "radicals_formed": "[CH3] + C[N]C1CC(C(C)(C)C)C(=O)O1", "bond_dissociation_enthalpy_kcal_per_mol": 81.0}
{"bond": "C-C", "radicals_formed": "CN(C)C1C[CH]C(=O)O1 + C[C](C)C", "bond_dissociation_enthalpy_kcal_per_mol": 80.8}

NC(=O)CCCc1ccco1

{"bond": "C-H", "radicals_formed": "NC(=O)CCCc1[c]cco1 + [H]", "bond_dissociation_enthalpy_kcal_per_mol": 119.9}
{"bond": "C-H", "radicals_formed": "NC(=O)CCCc1c[c]co1 + [H]", "bond_dissociation_enthalpy_kcal_per_mol": 119.7}
{"bond": "C-H", "radicals_formed": "NC(=O)CCCc1cc[c]o1 + [H]", "bond_dissociation_enthalpy_kcal_per_mol": 119.6}
{"bond": "C-C", "radicals_formed": "[CH2]CCC(N)=O + [c]1ccco1", "bond_dissociation_enthalpy_kcal_per_mol": 113.7}
{"bond": "N-H", "radicals_formed": "[NH]C(=O)CCCc1ccco1 + [H]", "bond_dissociation_enthalpy_kcal_per_mol": 112.0}
{"bond": "C-H", "radicals_formed": "NC(=O)C[CH]Cc1ccco1 + [H]", "bond_dissociation_enthalpy_kcal_per_mol": 99.7}
{"bond": "C-N", "radicals_formed": "[NH2] + O=[C]CCCc1ccco1", "bond_dissociation_enthalpy_kcal_per_mol": 99.0}
{"bond": "C-H", "radicals_formed": "NC(=O)[CH]CCc1ccco1 + [H]", "bond_dissociation_enthalpy_kcal_per_mol": 95.0}
{"bond": "C-C", "radicals_formed": "N[C]=O + [CH2]CCc1ccco1", "bond_dissociation_enthalpy_kcal_per_mol": 88.6}
{"bond": "C-C", "radicals_formed": "[CH2]C(N)=O + [CH2]Cc1ccco1", "bond_dissociation_enthalpy_kcal_per_mol": 88.4}
{"bond": "C-H", "radicals_formed": "NC(=O)CC[CH]c1ccco1 + [H]", "bond_dissociation_enthalpy_kcal_per_mol": 85.8}
{"bond": "C-C", "radicals_formed": "[CH2]CC(N)=O + [CH2]c1ccco1", "bond_dissociation_enthalpy_kcal_per_mol": 75.9}